# Computed conformers (isolated molecules, atoms numbered as in the SMILES, hydrogens last, ±0.4 kJ/mol)

## CC(=O)C/C=N\CB(O)O

{"conformer": "1", "shape": "C1-C2-C4-C5 -86°; C2-C4-C5-N6 114°; C5-N6-C7-B8 -174°; N6-C7-B8-O9 178°; C7-B8-O9-H19 180°; hydrogen bond O10-H···N6 2.14 Å", "delta_e_kj_per_mol": 0.00}
{"conformer": "2", "shape": "C1-C2-C4-C5 -68°; C2-C4-C5-N6 -75°; C5-N6-C7-B8 -134°; N6-C7-B8-O9 170°; C7-B8-O9-H19 178°; hydrogen bond O10-H···N6 2.20 Å", "delta_e_kj_per_mol": 1.69}
{"conformer": "3", "shape": "C1-C2-C4-C5 -69°; C2-C4-C5-N6 -74°; C5-N6-C7-B8 -133°; N6-C7-B8-O9 168°; C7-B8-O9-H19 -2°; hydrogen bond O10-H···N6 2.21 Å", "delta_e_kj_per_mol": 9.96}

## CC(=O)C/C=N/CC(=O)O

{"conformer": "1", "shape": "C1-C2-C4-C5 178°; C2-C4-C5-N6 -123°; C5-N6-C7-C8 143°; N6-C7-C8-O9 -167°; C7-C8-O10-H19 -3°; hydrogen bond O10-H···N6 1.96 Å", "delta_e_kj_per_mol": 0.00}
{"conformer": "2", "shape": "C1-C2-C4-C5 -170°; C2-C4-C5-N6 125°; C5-N6-C7-C8 -141°; N6-C7-C8-O9 167°; C7-C8-O10-H19 3°; hydrogen bond O10-H···N6 1.96 Å", "delta_e_kj_per_mol": 0.06}
{"conformer": "3", "shape": "C1-C2-C4-C5 73°; C2-C4-C5-N6 -105°; C5-N6-C7-C8 -103°; N6-C7-C8-O9 22°; C7-C8-O10-H19 -177°", "delta_e_kj_per_mol": 1.16}
{"conformer": "4", "shape": "C1-C2-C4-C5 170°; C2-C4-C5-N6 -127°; C5-N6-C7-C8 101°; N6-C7-C8-O9 -27°; C7-C8-O10-H19 176°", "delta_e_kj_per_mol": 3.95}

## CC(=O)C/C=N\CC(=O)O

{"conformer": "1", "shape": "C1-C2-C4-C5 177°; C2-C4-C5-N6 179°; C5-N6-C7-C8 -180°; N6-C7-C8-O9 -180°; C7-C8-O10-H19 0°; hydrogen bond O10-H···N6 1.92 Å", "delta_e_kj_per_mol": 0.00}
{"conformer": "2", "shape": "C1-C2-C4-C5 169°; C2-C4-C5-N6 -179°; C5-N6-C7-C8 -178°; N6-C7-C8-O9 179°; C7-C8-O10-H19 0°; hydrogen bond O10-H···N6 1.92 Å", "delta_e_kj_per_mol": 0.01}
{"conformer": "3", "shape": "C1-C2-C4-C5 -92°; C2-C4-C5-N6 115°; C5-N6-C7-C8 180°; N6-C7-C8-O9 179°; C7-C8-O10-H19 0°; hydrogen bond O10-H···N6 1.92 Å", "delta_e_kj_per_mol": 3.94}

## CC(=O)C/C=N\CC(F)F

{"conformer": "1", "shape": "C1-C2-C4-C5 -164°; C2-C4-C5-N6 177°; C5-N6-C7-C8 -106°; N6-C7-C8-F9 70°", "delta_e_kj_per_mol": 0.00}
{"conformer": "2", "shape": "C1-C2-C4-C5 88°; C2-C4-C5-N6 -109°; C5-N6-C7-C8 132°; N6-C7-C8-F9 -69°", "delta_e_kj_per_mol": 0.20}
{"conformer": "3", "shape": "C1-C2-C4-C5 179°; C2-C4-C5-N6 180°; C5-N6-C7-C8 -106°; N6-C7-C8-F9 70°", "delta_e_kj_per_mol": 0.35}
{"conformer": "4", "shape": "C1-C2-C4-C5 151°; C2-C4-C5-N6 -116°; C5-N6-C7-C8 92°; N6-C7-C8-F9 172°", "delta_e_kj_per_mol": 1.15}
{"conformer": "5", "shape": "C1-C2-C4-C5 -75°; C2-C4-C5-N6 -76°; C5-N6-C7-C8 -132°; N6-C7-C8-F9 70°", "delta_e_kj_per_mol": 1.92}

## CC(=O)C/C=N/CC(N)=O

{"conformer": "1", "shape": "C1-C2-C4-C5 -172°; C2-C4-C5-N6 124°; C5-N6-C7-C8 -136°; N6-C7-C8-N9 -15°; C7-C8-N9-H19 -178°", "delta_e_kj_per_mol": 0.00}
{"conformer": "2", "shape": "C1-C2-C4-C5 175°; C2-C4-C5-N6 -128°; C5-N6-C7-C8 -136°; N6-C7-C8-N9 -13°; C7-C8-N9-H19 -179°", "delta_e_kj_per_mol": 0.50}
{"conformer": "3", "shape": "C1-C2-C4-C5 177°; C2-C4-C5-N6 -125°; C5-N6-C7-C8 -134°; N6-C7-C8-N9 -12°; C7-C8-N9-H19 1°", "delta_e_kj_per_mol": 0.54}
{"conformer": "4", "shape": "C1-C2-C4-C5 82°; C2-C4-C5-N6 -108°; C5-N6-C7-C8 -134°; N6-C7-C8-N9 -14°; C7-C8-N9-H19 -4°", "delta_e_kj_per_mol": 1.71}

## CC(=O)C/C=N/COC(F)(F)F

{"conformer": "1", "shape": "C1-C2-C4-C5 173°; C2-C4-C5-N6 -125°; C5-N6-C7-O8 132°; N6-C7-O8-C9 -90°; C7-O8-C9-F10 176°", "delta_e_kj_per_mol": 0.00}
{"conformer": "2", "shape": "C1-C2-C4-C5 -171°; C2-C4-C5-N6 129°; C5-N6-C7-O8 -128°; N6-C7-O8-C9 92°; C7-O8-C9-F10 -54°", "delta_e_kj_per_mol": 0.22}
{"conformer": "3", "shape": "C1-C2-C4-C5 -88°; C2-C4-C5-N6 109°; C5-N6-C7-O8 133°; N6-C7-O8-C9 -85°; C7-O8-C9-F10 -180°", "delta_e_kj_per_mol": 0.90}
{"conformer": "4", "shape": "C1-C2-C4-C5 88°; C2-C4-C5-N6 -110°; C5-N6-C7-O8 -136°; N6-C7-O8-C9 85°; C7-O8-C9-F10 180°", "delta_e_kj_per_mol": 0.95}
{"conformer": "5", "shape": "C1-C2-C4-C5 -89°; C2-C4-C5-N6 105°; C5-N6-C7-O8 124°; N6-C7-O8-C9 96°; C7-O8-C9-F10 -56°", "delta_e_kj_per_mol": 3.35}